Bonds broken and formed (computed, isolated molecules, 298.15 K, bond dissociation enthalpies in kcal/mol, from a machine-learned potential, ±0.6 kcal/mol):

O=C1CCCCC1F + CCl -> C + O=C1CCCC(Cl)C1F: ΔH -4.8 kcal/mol
  broken: H-C in O=C1CCCCC1F 99.6, C-Cl in CCl 83.6
  formed: H-C in C 104.7, C-Cl in O=C1CCCC(Cl)C1F 83.3

O=CC1CC(C(=O)O)CCC1=O + Cl -> O=C1CCC(C(=O)O)CC1Cl + C=O: ΔH 13.8 kcal/mol
  broken: C-C in O=CC1CC(C(=O)O)CCC1=O 73.6, Cl-H in Cl 103.0
  formed: C-Cl in O=C1CCC(C(=O)O)CC1Cl 74.7, C-H in C=O 88.1

O=CC1CC(C2CC2)CCC1=O + S -> O=CC1CC(S)CCC1=O + C1CC1: ΔH 6.6 kcal/mol
  broken: C-C in O=CC1CC(C2CC2)CCC1=O 98.7, S-H in S 90.9
  formed: C-S in O=CC1CC(S)CCC1=O 74.3, C-H in C1CC1 108.7